## Computed reaction thermochemistry (gas phase, 298.15 K, ±0.9 kcal/mol)

| reaction | type | heat of reaction (kcal/mol) |
| --- | --- | --- |
| C[Si](C)(C)C(CO)CCc1ccccc1 + ClCl (chlorine) -> C[Si](C)(C)C(CO)CCc1ccc(Cl)cc1 + Cl (hydrogen chloride) | chlorination of the aromatic ring | -30.1 |